**Bond dissociation enthalpies (computed, gas phase, 298.15 K, some bonds left out, from a machine-learned potential, ±2 kJ/mol)**

**O=[N+]([O-])NC(=S)NCF**

bond: radicals formed, bond dissociation enthalpy (kJ/mol)
N-N: O=[N+][O-] + [NH]C(=S)NCF, 153.0
C-N: [NH]C(=S)N[N+](=O)[O-] + [CH2]F, 359.8
N-H: O=[N+]([O-])[N]C(=S)NCF + hydrogen atom ([H]), 370.2
C-N: [NH][N+](=O)[O-] + FCN[C]=S, 370.8
C-N: O=[N+]([O-])N[C]=S + [NH]CF, 386.4
C-H: O=[N+]([O-])NC(=S)N[CH]F + hydrogen atom ([H]), 407.4
N-H: O=[N+]([O-])NC(=S)[N]CF + hydrogen atom ([H]), 414.7
C-F: [CH2]NC(=S)N[N+](=O)[O-] + fluorine atom ([F]), 442.6

**O=[N+]([O-])c1ccc(NC(=S)NCO)cc1**

C-N: O=[N+][O-] + OCNC(=S)Nc1cc[c]cc1, 305.8
C-N: [NH]c1ccc([N+](=O)[O-])cc1 + OCN[C]=S, 332.3
C-N: [NH]C(=S)Nc1ccc([N+](=O)[O-])cc1 + [CH2]O, 344.9
N-H: O=[N+]([O-])c1ccc([N]C(=S)NCO)cc1 + hydrogen atom ([H]), 382.2
C-N: O=[N+]([O-])c1ccc(N[C]=S)cc1 + [NH]CO, 383.2
C-H: O=[N+]([O-])c1ccc(NC(=S)N[CH]O)cc1 + hydrogen atom ([H]), 390.9
C-O: [CH2]NC(=S)Nc1ccc([N+](=O)[O-])cc1 + hydroxyl radical ([OH]), 392.1
C-N: O=[N+]([O-])c1cc[c]cc1 + [NH]C(=S)NCO, 394.8
N-H: O=[N+]([O-])c1ccc(NC(=S)[N]CO)cc1 + hydrogen atom ([H]), 418.9
O-H: [O]CNC(=S)Nc1ccc([N+](=O)[O-])cc1 + hydrogen atom ([H]), 452.1
C-H: O=[N+]([O-])c1c[c]c(NC(=S)NCO)cc1 + hydrogen atom ([H]), 460.4
C-H: O=[N+]([O-])c1[c]cc(NC(=S)NCO)cc1 + hydrogen atom ([H]), 484.0

**OB(O)NC(=S)NC(F)F**

C-N: [NH]C(=S)NB(O)O + F[CH]F, 357.0
C-N: OB(O)N[C]=S + [NH]C(F)F, 390.6
C-H: OB(O)NC(=S)N[C](F)F + hydrogen atom ([H]), 420.5
N-H: OB(O)NC(=S)[N]C(F)F + hydrogen atom ([H]), 422.0
N-H: OB(O)[N]C(=S)NC(F)F + hydrogen atom ([H]), 434.5
C-N: [NH]B(O)O + FC(F)N[C]=S, 440.1
O-H: [O]B(O)NC(=S)NC(F)F + hydrogen atom ([H]), 442.0
C-F: OB(O)NC(=S)N[CH]F + fluorine atom ([F]), 491.5
B-N: O[B]O + [NH]C(=S)NC(F)F, 506.0
B-O: hydroxyl radical ([OH]) + O[B]NC(=S)NC(F)F, 622.8

**OCCNC(=S)NCc1ccccc1**

C-N: [NH]C(=S)NCCO + benzyl radical ([CH2]c1ccccc1), 294.0
C-C: [CH2]O + [CH2]NC(=S)NCc1ccccc1, 343.9
C-H: OCCNC(=S)N[CH]c1ccccc1 + hydrogen atom ([H]), 351.3
C-N: [CH2]CO + [NH]C(=S)NCc1ccccc1, 351.5
C-N: [NH]CCO + S=[C]NCc1ccccc1, 382.9
C-H: O[CH]CNC(=S)NCc1ccccc1 + hydrogen atom ([H]), 388.1
C-N: OCCN[C]=S + [NH]Cc1ccccc1, 388.2
C-H: OC[CH]NC(=S)NCc1ccccc1 + hydrogen atom ([H]), 399.0
C-C: [CH2]NC(=S)NCCO + phenyl radical ([c]1ccccc1), 403.2
C-O: hydroxyl radical ([OH]) + [CH2]CNC(=S)NCc1ccccc1, 407.5
N-H: OCC[N]C(=S)NCc1ccccc1 + hydrogen atom ([H]), 411.9
N-H: OCCNC(=S)[N]Cc1ccccc1 + hydrogen atom ([H]), 420.4
O-H: [O]CCNC(=S)NCc1ccccc1 + hydrogen atom ([H]), 441.5
C-H: OCCNC(=S)NCc1c[c]ccc1 + hydrogen atom ([H]), 472.4
C-H: OCCNC(=S)NCc1cc[c]cc1 + hydrogen atom ([H]), 474.3
C-H: OCCNC(=S)NCc1[c]cccc1 + hydrogen atom ([H]), 476.1

**OCNC(=S)NCF**

C-N: [CH2]O + [NH]C(=S)NCF, 352.8
C-N: [NH]C(=S)NCO + [CH2]F, 359.5
C-N: OCN[C]=S + [NH]CF, 385.4
C-H: O[CH]NC(=S)NCF + hydrogen atom ([H]), 393.7
C-O: hydroxyl radical ([OH]) + [CH2]NC(=S)NCF, 394.6
C-N: [NH]CO + FCN[C]=S, 397.3
C-H: OCNC(=S)N[CH]F + hydrogen atom ([H]), 413.0
N-H: OC[N]C(=S)NCF + hydrogen atom ([H]), 424.3
N-H: OCNC(=S)[N]CF + hydrogen atom ([H]), 425.1
C-F: [CH2]NC(=S)NCO + fluorine atom ([F]), 452.6
O-H: [O]CNC(=S)NCF + hydrogen atom ([H]), 454.4

**OCNC(=S)NCl**

Cl-N: [NH]C(=S)NCO + chlorine atom ([Cl]), 215.5
C-N: OCN[C]=S + [NH]Cl, 334.4
C-N: [CH2]O + [NH]C(=S)NCl, 363.7
N-H: OCNC(=S)[N]Cl + hydrogen atom ([H]), 376.3
C-O: hydroxyl radical ([OH]) + [CH2]NC(=S)NCl, 389.6
C-H: O[CH]NC(=S)NCl + hydrogen atom ([H]), 402.9
N-H: OC[N]C(=S)NCl + hydrogen atom ([H]), 433.5
O-H: [O]CNC(=S)NCl + hydrogen atom ([H]), 451.1

**OCNC(=S)Nc1cccs1**

C-N: OCN[C]=S + [NH]c1cccs1, 302.3
C-N: [CH2]O + [NH]C(=S)Nc1cccs1, 354.9
N-H: OCNC(=S)[N]c1cccs1 + hydrogen atom ([H]), 358.9
C-O: hydroxyl radical ([OH]) + [CH2]NC(=S)Nc1cccs1, 393.4
C-H: O[CH]NC(=S)Nc1cccs1 + hydrogen atom ([H]), 394.7
C-N: [NH]CO + S=[C]Nc1cccs1, 394.7
C-N: [NH]C(=S)NCO + [c]1cccs1, 410.0
N-H: OC[N]C(=S)Nc1cccs1 + hydrogen atom ([H]), 428.0
O-H: [O]CNC(=S)Nc1cccs1 + hydrogen atom ([H]), 450.9
C-H: OCNC(=S)Nc1c[c]cs1 + hydrogen atom ([H]), 484.4
C-H: OCNC(=S)Nc1[c]ccs1 + hydrogen atom ([H]), 488.5
C-H: OCNC(=S)Nc1cc[c]s1 + hydrogen atom ([H]), 489.1

**ONC(=S)NC1CO1**

N-O: hydroxyl radical ([OH]) + [NH]C(=S)NC1CO1, 237.1
O-H: [O]NC(=S)NC1CO1 + hydrogen atom ([H]), 307.8
C-N: [NH]O + S=[C]NC1CO1, 310.4
N-H: O[N]C(=S)NC1CO1 + hydrogen atom ([H]), 331.8
C-N: ON[C]=S + [NH]C1CO1, 363.7
C-N: [NH]C(=S)NO + [CH]1CO1, 375.1
N-H: ONC(=S)[N]C1CO1 + hydrogen atom ([H]), 397.8
C-H: ONC(=S)N[C]1CO1 + hydrogen atom ([H]), 423.9
C-H: ONC(=S)NC1[CH]O1 + hydrogen atom ([H]), 428.5